**Conformers (calculated, isolated molecules, atoms numbered as in the SMILES, hydrogens last, from a machine-learned potential, ±0.004 eV)**

COCc1ccc(-c2ccc(C)cc2)s1

conformer  shape                                                 energy above the lowest (eV)
1          C1-O2-C3-C4 64°; O2-C3-C4-C5 -119°; C6-C7-C8-C9 -27°  0.000
2          C1-O2-C3-C4 67°; O2-C3-C4-C5 63°; C6-C7-C8-C9 -26°    0.033
3          C1-O2-C3-C4 180°; O2-C3-C4-C5 120°; C6-C7-C8-C9 25°   0.043
4          C1-O2-C3-C4 179°; O2-C3-C4-C5 110°; C6-C7-C8-C9 153°  0.045
5          C1-O2-C3-C4 -177°; O2-C3-C4-C5 18°; C6-C7-C8-C9 154°  0.077

CC(=O)N[C@@H]1CCCC[C@@H]1Cl

conformer  shape                                                                       energy above the lowest (eV)
1          C1-C2-N4-C5 174°; C2-N4-C5-C6 -84°; N4 on C5 equatorial; Cl11 on C10 axial  0.000
2          C1-C2-N4-C5 13°; C2-N4-C5-C6 -147°; N4 on C5 equatorial; Cl11 on C10 axial  0.176
3          C1-C2-N4-C5 -172°; C2-N4-C5-C6 -159°                                        0.264
4          C1-C2-N4-C5 175°; C2-N4-C5-C6 -81°                                          0.289
5          C1-C2-N4-C5 177°; C2-N4-C5-C6 31°; N4 on C5 equatorial; Cl11 on C10 axial   0.301

N[C@@H](C(=O)NCCl)[C@H]1CO1

conformer  shape                                                                                                                                                        energy above the lowest (eV)
1          H11-N1-C2-C3 -157°; N1-C2-C3-O4 -169°; C2-C3-N5-C6 167°; C3-N5-C6-Cl7 -89°; N1-C2-C8-C9 -34°; hydrogen bond N1-H···O10 2.23 Å                                0.000
2          H11-N1-C2-C3 83°; N1-C2-C3-O4 -164°; C2-C3-N5-C6 -173°; C3-N5-C6-Cl7 91°; N1-C2-C8-C9 -31°; hydrogen bond N1-H···O10 2.26 Å; hydrogen bond N5-H···N1 2.16 Å  0.015
3          H11-N1-C2-C3 144°; N1-C2-C3-O4 -18°; C2-C3-N5-C6 170°; C3-N5-C6-Cl7 -88°; N1-C2-C8-C9 100°; hydrogen bond N1-H···O4 2.15 Å; hydrogen bond N5-H···O10 2.06 Å  0.047
4          H11-N1-C2-C3 173°; N1-C2-C3-O4 156°; C2-C3-N5-C6 174°; C3-N5-C6-Cl7 -90°; N1-C2-C8-C9 -27°                                                                   0.063
5          H11-N1-C2-C3 81°; N1-C2-C3-O4 25°; C2-C3-N5-C6 12°; C3-N5-C6-Cl7 76°; N1-C2-C8-C9 91°                                                                        0.185

C=CCCC(=O)/N=C\c1ccc([N+](=O)[O-])cc1

conformer  shape                                                                                      energy above the lowest (eV)
1          C1-C2-C3-C4 115°; C2-C3-C4-C5 -75°; C3-C4-C5-O6 -16°; C4-C5-N7-C8 -92°; N7-C8-C9-C10 159°  0.000
2          C1-C2-C3-C4 -116°; C2-C3-C4-C5 -178°; C3-C4-C5-O6 11°; C4-C5-N7-C8 89°; N7-C8-C9-C10 22°   0.032
3          C1-C2-C3-C4 118°; C2-C3-C4-C5 177°; C3-C4-C5-O6 3°; C4-C5-N7-C8 89°; N7-C8-C9-C10 -155°    0.036
4          C1-C2-C3-C4 1°; C2-C3-C4-C5 180°; C3-C4-C5-O6 4°; C4-C5-N7-C8 89°; N7-C8-C9-C10 24°        0.039
5          C1-C2-C3-C4 110°; C2-C3-C4-C5 -75°; C3-C4-C5-O6 -19°; C4-C5-N7-C8 90°; N7-C8-C9-C10 -153°  0.056